Vibrations, computed (isolated molecules, harmonic):

COC(=O)ON([C@H]1CCO[C@@H](OC)N1)[C@H](O)S(N)(=O)=O, C8H17N3O8S

Harmonic vibrations (cm^-1): 30, 49, 56, 82, 95, 103, 114, 122, 146, 154, 168, 175, 191, 197, 234, 246, 276, 285, 318, 334, 337, 354, 386, 392, 428, 444, 464, 478, 506, 523, 545, 579, 581, 655, 662, 678, 729, 738, 770, 779, 792, 861, 878, 920, 932, 968, 977, 991, 1018, 1066, 1078, 1094, 1109, 1123, 1130, 1139, 1148, 1159, 1186, 1188, 1189, 1208, 1231, 1237, 1253, 1281, 1290, 1313, 1321, 1362, 1380, 1389, 1403, 1408, 1419, 1427, 1446, 1475, 1479, 1482, 1494, 1499, 1508, 1511, 1520, 1530, 1575, 1822, 3015, 3032, 3044, 3048, 3050, 3068, 3077, 3093, 3129, 3146, 3153, 3159, 3186, 3434, 3587, 3602, 3741
Zero-point energy: 184.7 kcal/mol
Entropy at 298.15 K (vibrations below 60 cm^-1 counted as 60): 610.0 J/(mol K)
Rotational constants (GHz): 0.473, 0.286, 0.208

COC(=O)O/N=C(/Br)[C@]1(SC[N+](=O)[O-])[C@H](C(C)(C)C)[C@H]1C#N, C12H16BrN3O5S

Harmonic vibrations (cm^-1): 25, 33, 45, 51, 54, 59, 76, 81, 95, 104, 114, 122, 134, 141, 162, 180, 199, 218, 224, 248, 253, 263, 274, 281, 292, 309, 329, 340, 354, 382, 408, 437, 457, 493, 524, 537, 559, 583, 620, 678, 694, 724, 757, 781, 813, 823, 886, 902, 925, 933, 939, 949, 953, 962, 966, 993, 1041, 1048, 1057, 1076, 1109, 1120, 1168, 1190, 1228, 1230, 1236, 1253, 1267, 1275, 1290, 1306, 1356, 1385, 1404, 1410, 1432, 1434, 1450, 1482, 1488, 1490, 1493, 1499, 1509, 1513, 1519, 1526, 1622, 1635, 1875, 2292, 3028, 3034, 3041, 3072, 3098, 3104, 3106, 3107, 3114, 3131, 3137, 3138, 3159, 3177, 3191, 3201
Zero-point energy: 177.7 kcal/mol
Entropy at 298.15 K (vibrations below 60 cm^-1 counted as 60): 705.4 J/(mol K)
Rotational constants (GHz): 0.277, 0.185, 0.164

COC(=O)O/N=C(\Br)[C@]1(SC[N+](=O)[O-])[C@H](C(C)(C)C)[C@H]1C#N, C12H16BrN3O5S

Harmonic vibrations (cm^-1): 13, 24, 34, 36, 55, 63, 70, 73, 81, 96, 105, 120, 131, 139, 159, 179, 201, 210, 226, 238, 263, 268, 280, 291, 295, 326, 339, 358, 368, 389, 408, 441, 487, 492, 528, 540, 561, 580, 609, 677, 693, 732, 756, 788, 809, 815, 875, 902, 922, 933, 950, 952, 959, 965, 983, 987, 1040, 1048, 1058, 1075, 1107, 1130, 1187, 1191, 1228, 1229, 1237, 1256, 1282, 1287, 1292, 1308, 1364, 1387, 1405, 1410, 1434, 1436, 1453, 1483, 1488, 1491, 1492, 1499, 1510, 1512, 1518, 1527, 1621, 1650, 1861, 2291, 3028, 3032, 3041, 3072, 3098, 3105, 3107, 3108, 3114, 3122, 3132, 3136, 3158, 3175, 3191, 3193
Zero-point energy: 177.8 kcal/mol
Entropy at 298.15 K (vibrations below 60 cm^-1 counted as 60): 708.1 J/(mol K)
Rotational constants (GHz): 0.255, 0.178, 0.159

COC(=O)O/N=C\[C@H]1NCC[C@](O)(F)N1, C7H12FN3O4

Harmonic vibrations (cm^-1): 27, 34, 52, 96, 131, 140, 155, 167, 192, 209, 237, 270, 324, 341, 366, 429, 468, 488, 507, 522, 541, 611, 623, 666, 770, 784, 794, 818, 853, 890, 907, 917, 942, 978, 996, 1012, 1065, 1111, 1124, 1139, 1177, 1184, 1191, 1223, 1229, 1243, 1269, 1297, 1330, 1346, 1366, 1376, 1390, 1433, 1479, 1483, 1499, 1503, 1511, 1516, 1534, 1707, 1860, 3025, 3063, 3071, 3072, 3117, 3133, 3156, 3185, 3188, 3484, 3504, 3814
Zero-point energy: 133.9 kcal/mol
Entropy at 298.15 K (vibrations below 60 cm^-1 counted as 60): 508.3 J/(mol K)
Rotational constants (GHz): 1.092, 0.322, 0.269

COC(=O)O/N=C\c1cc(S)c(C(C)=O)cn1, C10H10N2O4S

Harmonic vibrations (cm^-1): 12, 30, 42, 57, 70, 109, 138, 153, 157, 185, 204, 206, 249, 253, 317, 330, 367, 405, 410, 438, 487, 495, 500, 587, 591, 653, 668, 705, 723, 771, 791, 814, 899, 912, 928, 949, 952, 962, 980, 1015, 1049, 1067, 1120, 1144, 1190, 1200, 1229, 1262, 1269, 1320, 1336, 1350, 1384, 1400, 1479, 1483, 1492, 1499, 1503, 1510, 1559, 1625, 1679, 1715, 1862, 2635, 3052, 3071, 3125, 3157, 3169, 3188, 3192, 3196, 3249
Zero-point energy: 121.9 kcal/mol
Entropy at 298.15 K (vibrations below 60 cm^-1 counted as 60): 553.5 J/(mol K)
Rotational constants (GHz): 0.892, 0.195, 0.161

COC(=O)O/N=C/c1ccc(NN)cc1, C9H11N3O3

Harmonic vibrations (cm^-1): 25, 39, 55, 72, 122, 139, 158, 169, 177, 208, 236, 283, 324, 339, 399, 435, 439, 467, 514, 542, 590, 642, 678, 731, 737, 792, 822, 831, 845, 878, 942, 950, 958, 983, 992, 992, 1028, 1128, 1132, 1174, 1191, 1198, 1230, 1247, 1290, 1306, 1326, 1341, 1357, 1379, 1442, 1482, 1498, 1511, 1514, 1558, 1623, 1663, 1670, 1694, 1847, 3068, 3124, 3152, 3174, 3176, 3183, 3206, 3208, 3453, 3564, 3608
Zero-point energy: 127.6 kcal/mol
Entropy at 298.15 K (vibrations below 60 cm^-1 counted as 60): 508.8 J/(mol K)
Rotational constants (GHz): 3.135, 0.177, 0.168